Snake of single atoms of C and N, C6N6, calculated:

Start (Å):
N (0.03, -0.04, 0.07); C (0.82, 1.20, 0.04); N (1.98, 1.90, 0.06); C (2.94, 0.90, 0.01); N (3.77, -0.21, -0.04); C (4.48, -1.38, 0.02); N (5.71, -1.87, -0.00); C (6.76, -0.81, -0.05); N (7.43, 0.54, -0.03); C (8.37, 1.62, -0.09); N (9.48, 1.74, -0.08); C (10.25, 0.64, -0.01)

Relaxed: C6N6
Energy released: 12.9 eV, ±2%

Heated to 2200 K, 1.5 ps at each temperature: C3N4 and C3N2